## Reaction enthalpies from bond strengths, calculated (isolated molecules, 298.15 K, bond dissociation enthalpies in kJ/mol, from a machine-learned potential, ±2 kJ/mol)

C#CCCC(=O)ON=C + hydrogen sulfide, S -> mercaptoacetylene, C#CS + C=NOC(=O)CC: ΔH 27.8 kJ/mol
  broken: C-C in C#CCCC(=O)ON=C 523.6, S-H in hydrogen sulfide, S 380.5
  formed: C-S in mercaptoacetylene, C#CS 449.8, C-H in C=NOC(=O)CC 426.5

C=CC=NOC(=O)CC(=O)O + methane, C -> acetic acid, CC(=O)O + C=CC=NOC(C)=O: ΔH -4.8 kJ/mol
  broken: C-C in C=CC=NOC(=O)CC(=O)O 362.4, C-H in methane, C 438.0
  formed: C-C in acetic acid, CC(=O)O 392.3, C-H in C=CC=NOC(C)=O 412.9

C=CCC(=O)ON=Cc1ccc(N)cc1 + ammonia, N -> NN=Cc1ccc(N)cc1 + C=CCC(=O)O: ΔH -55.3 kJ/mol
  broken: N-O in C=CCC(=O)ON=Cc1ccc(N)cc1 218.6, N-H in ammonia, N 448.6
  formed: N-N in NN=Cc1ccc(N)cc1 263.1, O-H in C=CCC(=O)O 459.4